**Reaction enthalpies from bond strengths, calculated (gas phase, 298.15 K, bond dissociation enthalpies in kJ/mol, from a machine-learned potential, ±2 kJ/mol)**

CCBr + OO -> OCCBr + O: ΔH -258 kJ/mol
  broken: C-H in CCBr 417, O-O in OO 210
  formed: C-O in OCCBr 389, H-O in O 496

CN(CF)C(=O)CBr + Br -> FCBr + CNC(=O)CBr: ΔH 16 kJ/mol
  broken: C-N in CN(CF)C(=O)CBr 399, Br-H in Br 365
  formed: C-Br in FCBr 292, N-H in CNC(=O)CBr 456

COC1(C=O)CCCC1 + BrBr -> O=CBr + COC1(Br)CCCC1: ΔH -60 kJ/mol
  broken: C-C in COC1(C=O)CCCC1 326, Br-Br in BrBr 192
  formed: C-Br in O=CBr 283, C-Br in COC1(Br)CCCC1 295